**Tautomeric equilibria (computed, gas phase, 298.15 K, ±0.3 kcal/mol)**

tautomer A,tautomer B,ΔH (A to B) (kcal/mol),ΔG (A to B) (kcal/mol)
CC(C)C=CCC(=O)O,CC(C)C=CC=C(O)O,20.7,20.5
CC(C)CC=C[N+](=O)[O-],CC(C)CC=C=[N+]([O-])O,38.4,37.7
CC=CCC(N)=O,CC=CC=C(N)O,19.1,19.2
CC=CCC(N)=O,CC=CCC(=N)O,11.0,11.4
CC=CCC=O,CC=CC=CO,3.8,4.6
CC=CCOC(C)=O,C=C(O)OCC=CC,25.8,26.3
CC=CNC(C)=O,CCC=NC(C)=O,6.1,6.2
CC=CNC(C)=O,C=C(O)N=CCC,21.5,22.4
CC=CNC(C)=O,CC=CN=C(C)O,11.4,11.7
CC=CS,CCC=S,1.2,1.2
CCC=CC(N)=O,CCC=CC(=N)O,10.8,11.9
CCC=CCNC(C)=O,C=C(O)NCC=CCC,24.3,25.2
CCC=CCNC(C)=O,CCC=CCN=C(C)O,13.1,13.6
CCCC=CCC(C)=O,C=C(O)CC=CCCC,11.1,11.8
CCCC=CCC(C)=O,CCCCC=CC(C)=O,-1.9,-1.8
CCCC=CCC(C)=O,C=C(O)C=CCCCC,9.3,10.0
CCCC=CCC(C)=O,CCCC=CC=C(C)O,5.7,5.9
CCCC=CN,CCCCC=N,-1.5,-2.0